Proton affinities, computed (isolated molecules, 298.15 K, machine-learned potential, ±0.02 eV):

**C=NC(=O)Cc1ccco1**

ion formed: atom | proton affinity (eV)
C=[NH+]C(=O)Cc1ccco1: N | 9.197
C=NC(=[OH+])Cc1ccco1: O | 8.827

**C=NC(=O)Cc1cccs1**

C=[NH+]C(=O)Cc1cccs1: N | 9.176
C=NC(=[OH+])Cc1cccs1: O | 8.860

**CC#CC=NC(=O)CC(C)C**

CC#CC=[NH+]C(=O)CC(C)C: N | 9.553
CC#CC=NC(=[OH+])CC(C)C: O | 9.107

**CC#CC=NC(=O)CNC(C)=O**

CC#CC=[NH+]C(=O)CNC(C)=O: N | 9.788
CC#CC=NC(=O)CNC(C)=[OH+]: O | 9.443